Distorted molecules: calculated forces (kJ/mol/Å, ±0.9) and positions (Å); atoms in the order of the SMILES, hydrogens last

O/C=C(/O)CC1CC1:

Energy above the relaxed shape: 100.3 kJ/mol

| atom | Fx (kJ/mol/Å) | Fy (kJ/mol/Å) | Fz (kJ/mol/Å) | x (Å) | y (Å) | z (Å) |
| --- | --- | --- | --- | --- | --- | --- |
| O1 | 159.6 | -72.7 | -0.7 | -0.178 | 3.045 | -1.067 |
| C2 | -245.7 | 486.4 | -249.9 | 0.996 | 2.211 | -0.771 |
| C3 | 256.7 | -441.5 | 221.2 | 0.826 | 1.119 | -0.158 |
| O4 | -75.6 | 215.3 | -30.8 | 2.027 | 0.377 | 0.176 |
| C5 | -271.5 | 319.3 | 139.1 | -0.387 | 0.471 | 0.287 |
| C6 | -90.2 | -151.5 | -250.5 | -0.531 | -0.892 | -0.128 |
| C7 | 243.0 | -398.9 | -224.8 | 0.017 | -1.934 | 0.731 |
| C8 | -143.6 | -6.5 | -175.7 | -1.418 | -1.841 | 0.674 |
| H9 | -8.5 | -53.3 | 62.4 | 0.063 | 3.627 | -1.811 |
| H10 | 106.8 | 0.6 | -9.4 | 1.883 | 2.663 | -1.108 |
| H11 | -29.6 | -110.7 | -7.6 | 1.796 | -0.529 | 0.102 |
| H12 | 43.9 | -7.4 | -86.7 | -0.505 | 0.531 | 1.409 |
| H13 | 72.0 | -84.7 | 20.3 | -1.234 | 1.138 | -0.070 |
| H14 | 12.4 | 36.1 | 192.7 | -0.532 | -1.093 | -1.265 |
| H15 | 66.6 | 68.6 | 138.5 | 0.553 | -1.753 | 1.601 |
| H16 | -84.6 | 144.5 | 122.7 | 0.488 | -2.824 | 0.144 |
| H17 | -42.3 | 31.3 | 71.7 | -1.956 | -1.422 | 1.479 |
| H18 | 30.9 | 25.3 | 67.5 | -1.974 | -2.542 | 0.034 |

CC(=O)CNC(=O)[C@@H](N)c1ccncc1:

Energy above the relaxed shape: 202.8 kJ/mol

| atom | Fx (kJ/mol/Å) | Fy (kJ/mol/Å) | Fz (kJ/mol/Å) | x (Å) | y (Å) | z (Å) |
| --- | --- | --- | --- | --- | --- | --- |
| C1 | 23.5 | 381.8 | 119.0 | -0.357 | -0.949 | -4.596 |
| C2 | -356.3 | -83.6 | -112.2 | -0.678 | -0.215 | -3.231 |
| O3 | 248.6 | -42.1 | -63.7 | -1.865 | 0.018 | -2.903 |
| C4 | 303.4 | -190.8 | -11.8 | 0.423 | 0.158 | -2.342 |
| N5 | -172.7 | -45.7 | -206.7 | -0.034 | 0.638 | -1.092 |
| C6 | 844.3 | -22.1 | 257.2 | 0.759 | 0.983 | -0.161 |
| O7 | -457.4 | 43.9 | -72.3 | 2.087 | 0.856 | -0.193 |
| C8 | -347.7 | -148.1 | 72.2 | 0.250 | 1.431 | 1.146 |
| N9 | 6.6 | 241.7 | 51.9 | -1.155 | 1.818 | 0.882 |
| C10 | 377.0 | -84.2 | 27.7 | 0.115 | 0.264 | 2.125 |
| C11 | 20.0 | 402.7 | -269.4 | 1.355 | -0.151 | 2.810 |
| C12 | -85.6 | -412.1 | 359.2 | 1.330 | -1.229 | 3.533 |
| N13 | 396.7 | -20.4 | 161.2 | 0.167 | -2.057 | 3.714 |
| C14 | -34.5 | 204.1 | -136.5 | -0.889 | -1.720 | 3.122 |
| C15 | -149.5 | 7.8 | -78.9 | -0.921 | -0.568 | 2.306 |
| H16 | 73.7 | -221.0 | 52.5 | -0.042 | -1.914 | -4.447 |
| H17 | -61.7 | -60.2 | -16.0 | 0.497 | -0.354 | -5.002 |
| H18 | -18.5 | 15.7 | -10.3 | -1.220 | -0.924 | -5.238 |
| H19 | -43.5 | -19.0 | 36.3 | 1.118 | 0.858 | -2.856 |
| H20 | -141.5 | 186.2 | -17.1 | 1.125 | -0.809 | -2.201 |
| H21 | -38.2 | 10.8 | 2.6 | -1.026 | 0.695 | -0.944 |
| H22 | 72.4 | 91.6 | -25.0 | 0.852 | 2.131 | 1.669 |
| H23 | -33.1 | -100.3 | 29.6 | -1.105 | 2.768 | 0.444 |
| H24 | -13.4 | -11.7 | -44.2 | -1.571 | 2.002 | 1.801 |
| H25 | -162.6 | -88.9 | 27.3 | 2.321 | 0.453 | 2.665 |
| H26 | -79.0 | 18.5 | -117.5 | 2.164 | -1.530 | 4.226 |
| H27 | -90.1 | -86.7 | 16.6 | -1.778 | -2.266 | 3.242 |
| H28 | -80.6 | 32.2 | -31.6 | -1.806 | -0.416 | 1.741 |